## Calculated geometry (gas phase, Å, at the energy minimum)

32
C13H16N2O
C 1.6019 1.6415 -0.1691
C 1.3211 2.8913 -2.2052
H 1.2191 -3.1228 1.3254
H -1.3072 0.8281 -1.6991
N 2.1874 4.6470 -3.9046
C -0.1076 -0.0446 0.6043
C 0.2762 -2.7978 1.7925
C -1.4076 0.3854 1.2739
C -1.2271 1.4863 2.2790
H 0.6894 -1.6704 -0.5635
C -1.0922 -3.6286 0.0355
H -2.1592 1.9170 2.6855
H -1.0050 -1.3055 -0.8902
H -0.4808 2.4981 -3.3044
H 0.6513 -0.1299 1.3819
H -1.8548 -0.4680 1.7946
C -0.2691 -1.4001 -0.0886
H -1.4728 -4.3984 0.7045
H 2.1747 1.4177 0.7201
H 0.4882 -1.9514 2.4421
C 1.8002 3.8641 -3.1439
H -1.8730 -3.3765 -0.6800
H -0.2360 -4.0444 -0.5176
C 2.0732 2.5845 -1.0712
H -0.0966 -3.6105 2.4130
C 0.3872 0.9902 -0.3788
C 0.0992 2.2539 -2.4262
C -0.3569 1.3126 -1.5164
N -0.7313 -2.4501 0.8045
H -2.1522 0.7076 0.5401
H 3.0144 3.0864 -0.9009
O -0.1542 1.8873 2.6630

Structure: CN(C)C[C@H](CC=O)c1ccc(C#N)cc1

20
C8H9NOS
H -1.9899 2.9036 0.0292
C -0.2127 -2.0858 0.5219
H 1.3187 -3.4506 1.0080
O -1.0658 -2.9408 0.6576
N -0.4078 1.6475 -0.3084
H -3.4540 1.1453 1.0241
C 2.0601 1.8368 -1.4801
C -0.6492 -0.6559 0.3530
C -1.9435 -0.3741 0.7849
H 1.3477 2.1087 -2.2516
H 3.0627 1.7704 -1.8972
C -2.4572 0.9077 0.6855
H 2.0316 2.5696 -0.6810
H 1.8274 -1.7401 1.1421
C 0.0888 0.4133 -0.2021
H 1.6514 -2.4844 -0.4387
C 1.2430 -2.4592 0.5716
S 1.7168 0.1924 -0.8463
H -2.5243 -1.1875 1.1955
C -1.6438 1.8832 0.1320

Structure: CSc1ncccc1C(C)=O